# Bond dissociation enthalpy by substituent, computed (isolated molecules, 298.15 K, from a machine-learned potential, ±0.02 eV)

substituent: molecule; product; bond dissociation enthalpy (eV)
benzyl: OCSCCc1ccccc1; OCS[CH]Cc1ccccc1 + [H]; 4.115
tert-butyl: CC(C)(C)CSCO; CC(C)(C)[CH]SCO + [H]; 4.090
fluoro: OCSCF; OCS[CH]F + [H]; 4.181
ethyl: CCCSCO; CC[CH]SCO + [H]; 4.087
carboxy: O=C(O)CSCO; O=C(O)[CH]SCO + [H]; 3.607
cyclopropyl: OCSCC1CC1; OCS[CH]C1CC1 + [H]; 4.044
aminomethyl: NCCSCO; NC[CH]SCO + [H]; 4.048
vinyl: C=CCSCO; C=C[CH]SCO + [H]; 3.751
cyano: N#CCSCO; N#C[CH]SCO + [H]; 3.784
chloro: OCSCCl; OCS[CH]Cl + [H]; 4.056
formyl: O=CCSCO; O=C[CH]SCO + [H]; 3.462
trifluoromethyl: OCSCC(F)(F)F; OCS[CH]C(F)(F)F + [H]; 4.151
methylthio: CSCSCO; CS[CH]SCO + [H]; 3.975
acetamido: CC(=O)NCSCO; CC(=O)N[CH]SCO + [H]; 4.006
methyl: CCSCO; C[CH]SCO + [H]; 4.065
dimethylamino: CN(C)CSCO; CN(C)[CH]SCO + [H]; 3.993
amino: NCSCO; N[CH]SCO + [H]; 3.910
isopropyl: CC(C)CSCO; CC(C)[CH]SCO + [H]; 4.093
methoxycarbonyl: COC(=O)CSCO; COC(=O)[CH]SCO + [H]; 3.679
mercapto: OCSCS; OCS[CH]S + [H]; 3.872
bromo: OCSCBr; OCS[CH]Br + [H]; 4.070
phenyl: OCSCc1ccccc1; OCS[CH]c1ccccc1 + [H]; 3.696
H: CSCO; [CH2]SCO + [H]; 4.112
carbamoyl: NC(=O)CSCO; NC(=O)[CH]SCO + [H]; 3.715
propynyl: CC#CCSCO; CC#C[CH]SCO + [H]; 3.675
methoxy: COCSCO; CO[CH]SCO + [H]; 4.056
hydroxymethyl: OCCSCO; OC[CH]SCO + [H]; 4.054
ethynyl: C#CCSCO; C#C[CH]SCO + [H]; 3.588
acetyl: CC(=O)CSCO; CC(=O)[CH]SCO + [H]; 3.560
acetoxy: CC(=O)OCSCO; CC(=O)O[CH]SCO + [H]; 4.213
hydroxy: OCSCO; O[CH]SCO + [H]; 3.953
dihydroxyboryl: OCSCB(O)O; OCS[CH]B(O)O + [H]; 3.793
nitro: O=[N+]([O-])CSCO; O=[N+]([O-])[CH]SCO + [H]; 3.871
methylsulfonyl: CS(=O)(=O)CSCO; CS(=O)(=O)[CH]SCO + [H]; 4.061